**Computed electron affinities of radicals (isolated molecules, 298.15 K, from a machine-learned potential, ±2 kJ/mol)**

radical: anion, electron affinity (kJ/mol)
COOC1CCC[C]1C#N: COOC1CCC[C-]1C#N, 173.2
COP(=O)(OC)C1CCC[C]1C(N)=O: COP(=O)(OC)C1CCC[C-]1C(N)=O, 157.8
COP(=O)(OC)C1CCCC1C([NH])=O: COP(=O)(OC)C1CCCC1C([NH-])=O, 308.5